Isomers, calculated (gas phase, 298.15 K, machine-learned potential, ±0.01 eV)

C13H16FNO

isomer: relative enthalpy (eV)
- C=C[C@H](OC/C=C\CN)c1ccc(F)cc1: 0.057
- C=C[C@H](OC/C=C/CN)c1ccc(F)cc1: 0.000

C7H15N

- C/N=C(/C)CC(C)C: 0.024
- C/N=C(\C)CC(C)C: 0.000

C8H16O2S

- CC(C)(C)C/C=C\S(C)(=O)=O: 0.108
- CC(C)(C)C/C=C/S(C)(=O)=O: 0.000

C17H22BrN3

- C[C@H]1C[C@@H](C)[C@H](Br)C[C@H]1CNc1ccc2ncncc2c1: 0.080
- C[C@H]1C[C@H](C)[C@@H](Br)C[C@@H]1CNc1ccc2ncncc2c1: 0.064
- C[C@H]1C[C@H](C)[C@@H](Br)C[C@H]1CNc1ccc2ncncc2c1: 0.047
- C[C@H]1C[C@@H](C)[C@H](Br)C[C@@H]1CNc1ccc2ncncc2c1: 0.000